**Reaction energies, computed (gas phase, 298.15 K, from a machine-learned potential, ±0.8 kcal/mol)**

| reaction | heat of reaction (kcal/mol) | ΔG (kcal/mol) |
| --- | --- | --- |
| C=CC=CC(OC=C)[Si](C)(C)C + Br → C=COC(CC(Br)C=C)[Si](C)(C)C | -11.7 | -0.7 |
| C=CC=CC(OC=C)[Si](C)(C)C + O → C=COC(CC(O)C=C)[Si](C)(C)C | -4.2 | 7.3 |
| C=CC=CC(OC=C)[Si](C)(C)C + C=C → C=COC(C1C=CCCC1)[Si](C)(C)C | -36.9 | -22.0 |
| C=CC=CC(OC=C)[Si](C)(C)C + C=CC=C → C=COC(C1CC=CCC1C=C)[Si](C)(C)C | -32.7 | -17.7 |
| C=CC=CC(OC=C)[Si](C)(C)C + Br → C=COC(C=CC(C)Br)[Si](C)(C)C | -15.4 | -4.5 |
| C=CC=CC(OC=C)[Si](C)(C)C + [H][H] → C=CC=CC(OCC)[Si](C)(C)C | -27.1 | -19.2 |
| C=CC=CC(OC=C)[Si](C)(C)C + Cl → C=CC=CC(OC(C)Cl)[Si](C)(C)C | -18.9 | -8.2 |
| C=CC=CC(OC=C)[Si](C)(C)C + ClCl → C=CC=CC(OC=C)[Si](C)(C)CCl + Cl | -24.2 | -24.5 |
| C=CCC(C=Cc1ccc(OC)cc1)OC=C + Cl → C=COC(C=Cc1ccc(OC)cc1)CC(C)Cl | -18.7 | -7.4 |
| C=CCC(C=Cc1ccc(OC)cc1)OC=C + ClCl → C=CCC(Cl)(C=Cc1ccc(OC)cc1)OC=C + Cl | -32.6 | -32.0 |
| C=CCC(C=Cc1ccc(OC)cc1)OC=C + ClCl → C=CCC(C=Cc1ccc(OC)cc1Cl)OC=C + Cl | -29.1 | -28.6 |
| C=CCC(C=Cc1ccc(OC)cc1)OC=C + O[N+](=O)[O-] → C=CCC(C=Cc1ccc(OC)cc1[N+](=O)[O-])OC=C + O | -27.0 | -24.5 |
| C=CCC(C=Cc1ccc(OC)cc1)OC=C + BrBr → C=CCC(C=Cc1ccc(OC)cc1)OC(Br)CBr | -31.1 | -19.0 |
| C=CCC(C=Cc1ccc(OC)cc1)OC=C + BrBr → C=COC(C=Cc1ccc(OC)cc1)CC(Br)CBr | -30.3 | -17.5 |
| C=CCC(C=Cc1ccc(OC)cc1)OC=C + Br → C=CCC(CC(Br)c1ccc(OC)cc1)OC=C | -16.7 | -5.1 |
| C=CCC(C=Cc1ccc(OC)cc1)OC=C + ClCl → C=CCC(C=Cc1ccc(OCCl)cc1)OC=C + Cl | -30.2 | -29.2 |
| C=CCC=CC(CF)OC=C + C → C=CCC=C + C=COC(C)CF | 4.6 | 2.3 |
| C=CCC=CC(CF)OC=C + O → C=CCC=CC(CF)OCCO | -5.0 | 5.2 |
| C=CCC=CC(CF)OC=C + C=CC=C → C=CCC1CC=CCC1C(CF)OC=C | -37.9 | -22.7 |
| C=CCC=CC(CF)OC=C + BrBr → C=CCC=CC(CF)OC(Br)CBr | -26.5 | -15.6 |
| C=CCC=CC(CF)OC=C + Cl → C=COC(C=CCCCCl)CF | -14.4 | -3.8 |
| C=CCC=CC(CF)OC=C + C → C=CCC=CC + C=COCCF | 5.5 | 2.2 |
| C=CCC=CC(CF)OC=C + Br → C=CCC=CC(CF)OC(C)Br | -19.4 | -8.9 |
| C=CCC=CC(CF)OC=C + [H][H] → C=COC(C=CCCC)CF | -29.0 | -21.8 |
| C=CCC=CC(OC=C)OC(F)(F)F + BrBr → C=COC(C=CCC(Br)CBr)OC(F)(F)F | -30.0 | -17.7 |
| C=CCC=CC(OC=C)OC(F)(F)F + Cl → C=CCC(Cl)CC(OC=C)OC(F)(F)F | -17.0 | -6.2 |
| C=CCC=CC(OC=C)OC(F)(F)F + Br → C=COC(C=CCCCBr)OC(F)(F)F | -17.2 | -5.3 |
| C=CCC=CC(OC=C)OC(F)(F)F + ClCl → C=COC(C=CC(Cl)C=C)OC(F)(F)F + Cl | -28.5 | -28.4 |
| C=CCC=CC(OC=C)OC(F)(F)F + BrBr → C=CCC(Br)C(Br)C(OC=C)OC(F)(F)F | -28.4 | -16.4 |
| C=CCC=CC(OC=C)OC(F)(F)F + C → C=CCC=C + C=COC(C)OC(F)(F)F | 2.2 | -0.4 |
| C=CCC=CC(OC=C)OC(F)(F)F + ClCl → C=CCC=CC(Cl)(OC=C)OC(F)(F)F + Cl | -27.6 | -26.9 |
| C=CCC=CC(OC=C)OC(F)(F)F + [H][H] → C=COC(C=CCCC)OC(F)(F)F | -30.8 | -21.9 |